**Bonds broken and formed, calculated (gas phase, 298.15 K, bond dissociation enthalpies in kJ/mol, from a machine-learned potential, ±1.9 kJ/mol)**

NCCC(F)CO + hydrogen fluoride, F → OCF + NCCCF; broken C-C in NCCC(F)CO 376, F-H in hydrogen fluoride, F 570; formed C-F in OCF 488, C-H in NCCCF 417; ΔH 946 - 905 = 41 kJ/mol